# Calculated bond lengths and angles (gas phase, atoms numbered as in the SMILES, hydrogens last)

## CS[C@H]1CC[C@H](C(N)=O)C[C@H]1Cc1ccccc1

bond	length (Å)
C1-S2	1.800
S2-C3	1.814
C3-C4	1.529
C4-C5	1.527
C5-C6	1.522
C6-C7	1.516
C7-N8	1.365
C7=O9	1.216
C6-C10	1.532
C10-C11	1.531
C11-C12	1.538
C12-C13	1.504
C13:C14	1.395
C14:C15	1.393
C15:C16	1.390
C16:C17	1.392
C17:C18	1.390
C11-C3	1.536
C18:C13	1.396

angle	value (degrees)
C1-S2-C3	100.3
S2-C3-C4	107.6
S2-C3-C11	114.5
C4-C3-C11	112.2
C3-C4-C5	111.7
C4-C5-C6	111.1
C5-C6-C7	112.0
C5-C6-C10	109.7
C7-C6-C10	109.1
C6-C7-N8	114.4
C6-C7-O9	123.3
N8-C7-O9	122.3
C6-C10-C11	111.7
C10-C11-C12	112.6

## C=CCC(=O)c1cccc(N)c1

bond	length (Å)
C1=C2	1.331
C2-C3	1.494
C3-C4	1.518
C4=O5	1.214
C4-C6	1.496
C6:C7	1.395
C7:C8	1.391
C8:C9	1.387
C9:C10	1.399
C10-N11	1.394
C10:C12	1.392
C12:C6	1.393

angle	value (degrees)
C1-C2-C3	123.6
C2-C3-C4	112.8
C3-C4-O5	121.1
C3-C4-C6	118.1
O5-C4-C6	120.8
C4-C6-C7	122.3
C4-C6-C12	117.6
C7-C6-C12	120.1
C6-C7-C8	119.2
C7-C8-C9	120.7
C8-C9-C10	120.4
C9-C10-N11	120.4
C9-C10-C12	118.8
N11-C10-C12	120.7